Conformers (computed, gas phase, atoms numbered as in the SMILES, hydrogens last, from a machine-learned potential, ±0.1 kcal/mol)

**N[C@@H](CC=O)CC1CC1**

conformer  shape                                                                                       energy above the lowest (kcal/mol)
1          H10-N1-C2-C3 -174°; N1-C2-C3-C4 -63°; C2-C3-C4-O5 -2°; N1-C2-C6-C7 176°; C2-C6-C7-C8 -149°  0.00
2          H10-N1-C2-C3 -71°; N1-C2-C3-C4 63°; C2-C3-C4-O5 -2°; N1-C2-C6-C7 179°; C2-C6-C7-C8 93°      0.55
3          H10-N1-C2-C3 59°; N1-C2-C3-C4 -63°; C2-C3-C4-O5 -3°; N1-C2-C6-C7 173°; C2-C6-C7-C8 164°     0.90
4          H10-N1-C2-C3 -176°; N1-C2-C3-C4 -168°; C2-C3-C4-O5 5°; N1-C2-C6-C7 65°; C2-C6-C7-C8 -160°   0.93
5          H10-N1-C2-C3 179°; N1-C2-C3-C4 -54°; C2-C3-C4-O5 139°; N1-C2-C6-C7 175°; C2-C6-C7-C8 -77°   1.34

**CNN[C@@]1(CN[C@@H]2C[C@H]3NC[C@H](N)[C@@H]32)SCCCO[C@@H]1Cl**

conformer  shape                                                                                                                        energy above the lowest (kcal/mol)
1          C1-N2-N3-C4 -96°; N2-N3-C4-C5 -163°; N3-C4-C5-N6 62°; C4-C5-N6-C7 -163°; C5-N6-C7-C8 -69°; hydrogen bond N3-H···N6 2.29 Å    0.00
2          C1-N2-N3-C4 -167°; N2-N3-C4-C5 -74°; N3-C4-C5-N6 163°; C4-C5-N6-C7 -169°; C5-N6-C7-C8 170°; hydrogen bond N6-H···O19 2.27 Å  1.82
3          C1-N2-N3-C4 150°; N2-N3-C4-C5 168°; N3-C4-C5-N6 61°; C4-C5-N6-C7 -86°; C5-N6-C7-C8 -157°                                     2.12
4          C1-N2-N3-C4 -157°; N2-N3-C4-C5 172°; N3-C4-C5-N6 39°; C4-C5-N6-C7 58°; C5-N6-C7-C8 169°                                      2.94
5          C1-N2-N3-C4 -157°; N2-N3-C4-C5 64°; N3-C4-C5-N6 -70°; C4-C5-N6-C7 170°; C5-N6-C7-C8 -180°                                    4.16

**CC(=O)NCOC(=O)C[C@@H]1CO1**

conformer  shape                                                                                     energy above the lowest (kcal/mol)
1          C1-C2-N4-C5 -174°; C2-N4-C5-O6 91°; N4-C5-O6-C7 68°; C5-O6-C7-O8 -1°; O6-C7-C9-C10 -159°  0.00
2          C1-C2-N4-C5 -174°; C2-N4-C5-O6 91°; N4-C5-O6-C7 68°; C5-O6-C7-O8 -1°; O6-C7-C9-C10 -151°  0.01
3          C1-C2-N4-C5 -173°; C2-N4-C5-O6 88°; N4-C5-O6-C7 68°; C5-O6-C7-O8 -1°; O6-C7-C9-C10 118°   0.33
4          C1-C2-N4-C5 -174°; C2-N4-C5-O6 90°; N4-C5-O6-C7 69°; C5-O6-C7-O8 -1°; O6-C7-C9-C10 -55°   0.43
5          C1-C2-N4-C5 -173°; C2-N4-C5-O6 88°; N4-C5-O6-C7 68°; C5-O6-C7-O8 -1°; O6-C7-C9-C10 28°    0.75

**CO[C@@H]1N[C@@H]1Oc1ccccc1**

conformer  shape                                                energy above the lowest (kcal/mol)
1          C1-O2-C3-N4 154°; N4-C5-O6-C7 81°; C5-O6-C7-C8 171°  0.00
2          C1-O2-C3-N4 -75°; N4-C5-O6-C7 85°; C5-O6-C7-C8 169°  0.18
3          C1-O2-C3-N4 -85°; N4-C5-O6-C7 83°; C5-O6-C7-C8 -11°  0.69
4          C1-O2-C3-N4 165°; N4-C5-O6-C7 -166°; C5-O6-C7-C8 4°  1.08